A distorted molecule, computed positions (Å), displacements from the relaxed shape (Å), forces (meV/Å, ±9) and work on the way back, half of force times distance (meV). Atoms in the order of the SMILES, hydrogens last

**O=C(O)C/C=C\C(=O)COc1ccccc1**

28
positions, displacements, forces, work
O -3.165 -4.013 -0.475 0.000 0.000 0.000 -3 -17 -14 0
C -2.666 -3.108 0.133 0.000 0.000 0.000 -6 31 71 0
O -3.229 -2.597 1.233 0.000 0.000 0.000 20 -17 -46 0
C -1.360 -2.439 -0.291 0.000 0.000 0.000 -31 -39 -29 0
C -1.637 -1.135 -0.973 0.000 0.000 0.000 -2 18 -43 0
C -1.642 0.083 -0.412 0.000 0.000 0.000 -16 -2 -18 0
C -1.375 0.334 1.011 0.000 0.000 0.000 33 74 8 0
O -1.607 -0.470 1.903 0.000 0.000 0.000 -17 -148 43 0
C -0.821 1.698 1.388 0.000 0.000 0.000 -2886 -836 2613 0
O -0.348 2.439 0.423 -0.237 0.114 0.074 6869 -571 -4311 1006
C 1.084 1.757 -0.011 0.000 0.000 0.000 -1980 1589 -17 0
C 1.661 0.670 0.636 0.000 0.000 0.000 -686 285 277 0
C 2.880 0.172 0.173 0.000 0.000 0.000 36 50 -72 0
C 3.516 0.747 -0.916 0.000 0.000 0.000 -96 67 0 0
C 2.926 1.838 -1.553 0.000 0.000 0.000 96 -103 18 0
C 1.716 2.343 -1.106 0.000 0.000 0.000 -710 213 340 0
H -2.681 -1.861 1.568 0.000 0.000 0.000 15 25 5 0
H -0.732 -2.293 0.586 0.000 0.000 0.000 12 5 23 0
H -0.871 -3.118 -0.985 0.000 0.000 0.000 -2 4 5 0
H -1.841 -1.197 -2.036 0.000 0.000 0.000 3 -6 8 0
H -1.781 0.957 -1.034 0.000 0.000 0.000 -8 -17 14 0
H -1.669 2.349 1.605 0.000 0.000 0.000 -816 -648 1109 0
H -0.229 1.594 2.299 0.000 0.000 0.000 187 13 31 0
H 1.192 0.202 1.490 0.000 0.000 0.000 6 -9 8 0
H 3.327 -0.672 0.679 0.000 0.000 0.000 -43 14 16 0
H 4.458 0.354 -1.267 0.000 0.000 0.000 0 2 1 0
H 3.411 2.296 -2.403 0.000 0.000 0.000 -5 21 -12 0
H 1.244 3.187 -1.588 0.000 0.000 0.000 32 5 -28 0

Sum of the work: 1006 meV. Energy above the relaxed shape: 1215 meV